## Calculated reaction thermochemistry (gas phase, 298.15 K, ±1.8 to 4 kJ/mol)

reaction	type	heat of reaction (kJ/mol)	Gibbs energy of reaction (kJ/mol)
CSC(C)OC(C)=O + water (O) → acetic acid (CC(=O)O) + CSC(C)O	hydrolysis of the C(=O)-O bond	6	1
CSC(C)OC(C)=O + hydrogen peroxide (OO) → CC(=O)OC(C)S(C)=O + water (O)	oxidation of the sulfur atom with hydrogen peroxide	-212	-204
CSC(C)OC(C)=O + chlorine (ClCl) → CSC(C)(Cl)OC(C)=O + hydrogen chloride (Cl)	chlorination of a saturated carbon	-110	-104
CSC(C)OC(C)=O + chlorine (ClCl) → CC(=O)OC(C)SCCl + hydrogen chloride (Cl)	chlorination of a saturated carbon	-116	-110
CSC(C)OC(C)=O + methane (C) → ethane (CC) + CSC(C)OC=O	exchange of groups with methane	42	42
CCCCCS(C)(=O)=O + chlorine (ClCl) → CS(=O)(=O)CCCCCCl + hydrogen chloride (Cl)	chlorination of a saturated carbon	-119	-113
CCCCCS(C)(=O)=O + chlorine (ClCl) → CCCCCS(=O)(=O)CCl + hydrogen chloride (Cl)	chlorination of a saturated carbon	-96	-91
CCCCCS(C)(=O)=O + methane (C) → butane (CCCC) + CCS(C)(=O)=O	exchange of groups with methane	11	5
CCCCCS(C)(=O)=O + methane (C) → ethane (CC) + CCCCS(C)(=O)=O	exchange of groups with methane	11	8
CSc1cc2cccc(C(N)=O)c2[nH]1 + chlorine (ClCl) → CSc1cc2c(Cl)ccc(C(N)=O)c2[nH]1 + hydrogen chloride (Cl)	chlorination of the aromatic ring	-127	-125
CSc1cc2cccc(C(N)=O)c2[nH]1 + water (O) → CSc1cc2cccc(C(=O)O)c2[nH]1 + ammonia (N)	hydrolysis of the C(=O)-N bond	2	2
CSc1cc2cccc(C(N)=O)c2[nH]1 + chlorine (ClCl) → NC(=O)c1cccc2cc(SCCl)[nH]c12 + hydrogen chloride (Cl)	chlorination of a saturated carbon	-113	-110
CSc1cc2cccc(C(N)=O)c2[nH]1 + nitric acid (O[N+](=O)[O-]) → CSc1cc2c([N+](=O)[O-])ccc(C(N)=O)c2[nH]1 + water (O)	nitration of the aromatic ring with nitric acid	-130	-124
CSc1cc2cccc(C(N)=O)c2[nH]1 + nitric acid (O[N+](=O)[O-]) → CSc1cc2ccc([N+](=O)[O-])c(C(N)=O)c2[nH]1 + water (O)	nitration of the aromatic ring with nitric acid	-106	-98
CSc1cc2cccc(C(N)=O)c2[nH]1 + chlorine (ClCl) → CSc1[nH]c2c(C(N)=O)cccc2c1Cl + hydrogen chloride (Cl)	chlorination of the aromatic ring	-116	-115
CSc1cc2cccc(C(N)=O)c2[nH]1 + hydrogen peroxide (OO) → CS(=O)c1cc2cccc(C(N)=O)c2[nH]1 + water (O)	oxidation of the sulfur atom with hydrogen peroxide	-204	-198
CSc1cc2cccc(C(N)=O)c2[nH]1 + methane (C) → CSc1cc2cccc(C)c2[nH]1 + formamide (NC=O)	exchange of groups with methane	52	38
CCc1coc(OC)n1 + chlorine (ClCl) → CCc1coc(OCCl)n1 + hydrogen chloride (Cl)	chlorination of a saturated carbon	-118	-115
CCc1coc(OC)n1 + methane (C) → ethane (CC) + COc1nc(C)co1	exchange of groups with methane	11	7
CCc1coc(OC)n1 + nitric acid (O[N+](=O)[O-]) → CCc1nc(OC)oc1[N+](=O)[O-] + water (O)	nitration of the aromatic ring with nitric acid	-105	-99
CCc1coc(OC)n1 + chlorine (ClCl) → COc1nc(C(C)Cl)co1 + hydrogen chloride (Cl)	chlorination of a saturated carbon	-125	-121
CCc1coc(OC)n1 + chlorine (ClCl) → CCc1nc(OC)oc1Cl + hydrogen chloride (Cl)	chlorination of the aromatic ring	-108	-106
NCCC=CS + hydrogen chloride (Cl) → NCCC(Cl)CS	addition of hydrogen chloride to the C=C bond	-60	-18
NCCC=CS + water (O) → NCCCC(O)S	addition of water to the C=C bond	-38	4
NCCC=CS + bromine (BrBr) → NCCC(Br)C(S)Br	addition of bromine to the C=C bond	-104	-58
NCCC=CS + water (O) → NCCC(O)CS	addition of water to the C=C bond	-52	-5
NCCC=CS + methane (C) → C=CS + CCCN	exchange of groups with methane	27	16
NCCC=CS + hydrogen ([H][H]) → NCCCCS	hydrogenation of the C=C bond	-110	-76
NCCC=CS + 1,3-butadiene (C=CC=C) → NCCC1CC=CCC1S	Diels-Alder reaction with 1,3-butadiene	-161	-100
NCCC=CS + chlorine (ClCl) → NCC(Cl)C=CS + hydrogen chloride (Cl)	chlorination of a saturated carbon	-126	-127
CC(C)NC(=O)NS(C)=O + chlorine (ClCl) → CS(=O)NC(=O)NC(C)(C)Cl + hydrogen chloride (Cl)	chlorination of a saturated carbon	-128	-122
CC(C)NC(=O)NS(C)=O + chlorine (ClCl) → CC(C)NC(=O)NS(=O)CCl + hydrogen chloride (Cl)	chlorination of a saturated carbon	-103	-99
CC(C)NC(=O)NS(C)=O + water (O) → CC(C)N + CS(=O)NC(=O)O	hydrolysis of the C(=O)-N bond	27	20
CC(C)NC(=O)NS(C)=O + methane (C) → ethane (CC) + CCNC(=O)NS(C)=O	exchange of groups with methane	24	19
CC(C)NC(=O)NS(C)=O + water (O) → CC(C)NC(=O)O + CS(N)=O	hydrolysis of the C(=O)-N bond	-12	-19
CSC1CCCC1C(=O)O + methanol (CO) → COC(=O)C1CCCC1SC + water (O)	esterification with methanol	-21	-16
CSC1CCCC1C(=O)O → methylthiocyclopentane (CSC1CCCC1) + carbon dioxide (O=C=O)	loss of carbon dioxide	-20	-66
CSC1CCCC1C(=O)O + chlorine (ClCl) → CSC1(Cl)CCCC1C(=O)O + hydrogen chloride (Cl)	chlorination of a saturated carbon	-128	-122
CSC1CCCC1C(=O)O + methylamine (CN) → CNC(=O)C1CCCC1SC + water (O)	condensation of the acid with methylamine	-34	-31
CSC1CCCC1C(=O)O + hydrogen peroxide (OO) → CS(=O)C1CCCC1C(=O)O + water (O)	oxidation of the sulfur atom with hydrogen peroxide	-234	-224
CSC1CCCC1C(=O)O + chlorine (ClCl) → CSC1CCC(Cl)C1C(=O)O + hydrogen chloride (Cl)	chlorination of a saturated carbon	-128	-124
CSC1CCCC1C(=O)O + methane (C) → CSC1CCCC1C + formic acid (O=CO)	exchange of groups with methane	40	29
NC(O)C(=O)OCC=O + water (O) → NC(O)C(=O)OCC(O)O	hydration of the carbonyl group	-34	13
NC(O)C(=O)OCC=O → NC(=O)C(=O)OCC=O + hydrogen ([H][H])	loss of hydrogen from the alcohol	20	-15
NC(O)C(=O)OCC=O + methane (C) → CC(N)O + O=CCOC=O	exchange of groups with methane	27	20
NC(O)C(=O)OCC=O + water (O) → NC(O)C(=O)O + O=CCO	hydrolysis of the C(=O)-O bond	-3	-5
NC(O)C(=O)OCC=O + methanol (CO) → COC(O)COC(=O)C(N)O	addition of methanol to the carbonyl group	-62	-5
NC(O)C(=O)OCC=O + chlorine (ClCl) → NC(O)(Cl)C(=O)OCC=O + hydrogen chloride (Cl)	chlorination of a saturated carbon	-138	-134
NC(O)C(=O)OCC=O + methane (C) → acetaldehyde (CC=O) + COC(=O)C(N)O	exchange of groups with methane	5	-5
NC(O)C(=O)OCC=O + hydrogen ([H][H]) → NC(O)C(=O)OCCO	hydrogenation of the C=O bond	-87	-51
N#CCNC1CCCCC1 + water (O) → NC(=O)CNC1CCCCC1	addition of water to the C≡N bond	-82	-35
N#CCNC1CCCCC1 + chlorine (ClCl) → N#CC(Cl)NC1CCCCC1 + hydrogen chloride (Cl)	chlorination of a saturated carbon	-120	-118
N#CCNC1CCCCC1 + methane (C) → hydrogen cyanide (C#N) + CCNC1CCCCC1	exchange of groups with methane	37	34
N#CCNC1CCCCC1 + methane (C) → acetonitrile (CC#N) + CNC1CCCCC1	exchange of groups with methane	11	5
N#CCNC1CCCCC1 + chlorine (ClCl) → N#CCNC1CCCCC1Cl + hydrogen chloride (Cl)	chlorination of a saturated carbon	-131	-127
C=CCC1CN1 + 1,3-butadiene (C=CC=C) → C1=CCC(CC2CN2)CC1	Diels-Alder reaction with 1,3-butadiene	-164	-103
C=CCC1CN1 + bromine (BrBr) → BrCC(Br)CC1CN1	addition of bromine to the C=C bond	-125	-76
C=CCC1CN1 + chlorine (ClCl) → C=CCC1(Cl)CN1 + hydrogen chloride (Cl)	chlorination of a saturated carbon	-127	-124
C=CCC1CN1 + methane (C) → propene (C=CC) + CC1CN1	exchange of groups with methane	11	3
C=CCC1CN1 + water (O) → OCCCC1CN1	addition of water to the C=C bond	-38	13
C=CCC1CN1 + methane (C) → ethylene (C=C) + CCC1CN1	exchange of groups with methane	21	18
C=CCC1CN1 + hydrogen chloride (Cl) → CC(Cl)CC1CN1	addition of hydrogen chloride to the C=C bond	-78	-33
C=CCC1CN1 + chlorine (ClCl) → C=CCC1NC1Cl + hydrogen chloride (Cl)	chlorination of a saturated carbon	-126	-124
O=CNC(=S)NCCO → C=CNC(=S)NC=O + water (O)	loss of water	28	-18
O=CNC(=S)NCCO + methane (C) → CCNC(=S)NC=O + methanol (CO)	exchange of groups with methane	24	15
O=CNC(=S)NCCO + chlorine (ClCl) → O=CNC(=S)NCC(O)Cl + hydrogen chloride (Cl)	chlorination of a saturated carbon	-143	-137
O=CNC(=S)NCCO + methane (C) → ethanol (CCO) + CNC(=S)NC=O	exchange of groups with methane	18	8
O=CNC(=S)NCCO + chlorine (ClCl) → O=CNC(=S)NC(Cl)CO + hydrogen chloride (Cl)	chlorination of a saturated carbon	-130	-126
O=CNC(=S)NCCO → O=CCNC(=S)NC=O + hydrogen ([H][H])	loss of hydrogen from the alcohol	76	40
O=CNC(=S)NCCO + water (O) → NC(=S)NCCO + formic acid (O=CO)	hydrolysis of the C(=O)-N bond	14	8
O=CNC(=S)NCCO + hydrogen peroxide (OO) → O=C(O)NC(=S)NCCO + water (O)	oxidation of the C(=O)-H group with hydrogen peroxide	-350	-345
CCOC1CCC(B(O)O)C1 + chlorine (ClCl) → CC(Cl)OC1CCC(B(O)O)C1 + hydrogen chloride (Cl)	chlorination of a saturated carbon	-129	-128
CCOC1CCC(B(O)O)C1 + chlorine (ClCl) → CCOC1CCC(B(O)O)C1Cl + hydrogen chloride (Cl)	chlorination of a saturated carbon	-116	-118
CCOC1CCC(B(O)O)C1 + methane (C) → ethane (CC) + COC1CCC(B(O)O)C1	exchange of groups with methane	17	15